# Conformers (calculated, gas phase, atoms numbered as in the SMILES, hydrogens last, ±0.1 kcal/mol)

## N#CCCN(C=O)Cc1ccc(N)cc1

{"conformer": "1", "shape": "C2-C3-C4-N5 61°; C3-C4-N5-C6 78°; C4-N5-C6-O7 -1°; C4-N5-C8-C9 -61°; N5-C8-C9-C10 -55°", "delta_e_kcal_per_mol": 0.00}
{"conformer": "2", "shape": "C2-C3-C4-N5 65°; C3-C4-N5-C6 81°; C4-N5-C6-O7 -1°; C4-N5-C8-C9 -57°; N5-C8-C9-C10 117°", "delta_e_kcal_per_mol": 0.04}
{"conformer": "3", "shape": "C2-C3-C4-N5 65°; C3-C4-N5-C6 81°; C4-N5-C6-O7 0°; C4-N5-C8-C9 -54°; N5-C8-C9-C10 -63°", "delta_e_kcal_per_mol": 0.07}
{"conformer": "4", "shape": "C2-C3-C4-N5 -178°; C3-C4-N5-C6 -77°; C4-N5-C6-O7 0°; C4-N5-C8-C9 -62°; N5-C8-C9-C10 -71°", "delta_e_kcal_per_mol": 0.90}
{"conformer": "5", "shape": "C2-C3-C4-N5 177°; C3-C4-N5-C6 80°; C4-N5-C6-O7 -1°; C4-N5-C8-C9 -63°; N5-C8-C9-C10 129°", "delta_e_kcal_per_mol": 1.81}

## COC(=O)C[Si@](C)(CCNC(C)=O)n1nncc1CCF

{"conformer": "1", "shape": "C1-O2-C3-O4 1°; O2-C3-C5-Si6 -112°; C3-C5-Si6-C7 59°; C5-Si6-C8-C9 -49°; Si6-C8-C9-N10 -68°", "delta_e_kcal_per_mol": 0.00}
{"conformer": "2", "shape": "C1-O2-C3-O4 1°; O2-C3-C5-Si6 -97°; C3-C5-Si6-C7 70°; C5-Si6-C8-C9 -49°; Si6-C8-C9-N10 -50°", "delta_e_kcal_per_mol": 0.16}
{"conformer": "3", "shape": "C1-O2-C3-O4 -2°; O2-C3-C5-Si6 -103°; C3-C5-Si6-C7 -75°; C5-Si6-C8-C9 -76°; Si6-C8-C9-N10 49°; hydrogen bond N10-H···N15 2.29 Å", "delta_e_kcal_per_mol": 0.89}
{"conformer": "4", "shape": "C1-O2-C3-O4 5°; O2-C3-C5-Si6 91°; C3-C5-Si6-C7 -149°; C5-Si6-C8-C9 -25°; Si6-C8-C9-N10 -70°; hydrogen bond N10-H···O4 2.06 Å", "delta_e_kcal_per_mol": 3.00}
{"conformer": "5", "shape": "C1-O2-C3-O4 0°; O2-C3-C5-Si6 -106°; C3-C5-Si6-C7 59°; C5-Si6-C8-C9 87°; Si6-C8-C9-N10 162°", "delta_e_kcal_per_mol": 5.40}

## CCO[C@H]1[C@H](N(C)[C@H]2CCCNCSC2)CCC[C@H]1C(C)(C)C

{"conformer": "1", "shape": "C1-C2-O3-C4 179°; C2-O3-C4-C5 86°; C4-C5-N6-C7 65°; C5-N6-C8-C9 169°; C18-C19-C20-C21 -75°; O3 on C4 axial; N6 on C5 axial; C20 on C19 equatorial", "delta_e_kcal_per_mol": 0.00}
{"conformer": "2", "shape": "C1-C2-O3-C4 172°; C2-O3-C4-C5 79°; C4-C5-N6-C7 57°; C5-N6-C8-C9 159°; C18-C19-C20-C21 44°; O3 on C4 axial; N6 on C5 axial; C20 on C19 equatorial", "delta_e_kcal_per_mol": 0.02}
{"conformer": "3", "shape": "C1-C2-O3-C4 -176°; C2-O3-C4-C5 95°; C4-C5-N6-C7 -85°; C5-N6-C8-C9 -71°; C18-C19-C20-C21 -72°", "delta_e_kcal_per_mol": 1.69}
{"conformer": "4", "shape": "C1-C2-O3-C4 -71°; C2-O3-C4-C5 107°; C4-C5-N6-C7 57°; C5-N6-C8-C9 160°; C18-C19-C20-C21 52°; O3 on C4 axial; N6 on C5 axial; C20 on C19 equatorial", "delta_e_kcal_per_mol": 1.78}
{"conformer": "5", "shape": "C1-C2-O3-C4 77°; C2-O3-C4-C5 78°; C4-C5-N6-C7 49°; C5-N6-C8-C9 -49°; C18-C19-C20-C21 -73°; O3 on C4 axial; N6 on C5 axial; C20 on C19 equatorial", "delta_e_kcal_per_mol": 3.35}

## CCO[C@H]1[C@@H](C(C)(C)C)CCC[C@H]1N(C)[C@H]1CCCNCSC1

{"conformer": "1", "shape": "C1-C2-O3-C4 -167°; C2-O3-C4-C5 148°; C4-C5-C6-C7 -39°; C12-C13-N14-C15 -27°; C13-N14-C16-C17 80°; O3 on C4 axial; C6 on C5 equatorial; N14 on C13 equatorial", "delta_e_kcal_per_mol": 0.00}
{"conformer": "2", "shape": "C1-C2-O3-C4 179°; C2-O3-C4-C5 136°; C4-C5-C6-C7 76°; C12-C13-N14-C15 31°; C13-N14-C16-C17 165°; O3 on C4 axial; C6 on C5 equatorial; N14 on C13 equatorial", "delta_e_kcal_per_mol": 0.08}
{"conformer": "3", "shape": "C1-C2-O3-C4 179°; C2-O3-C4-C5 134°; C4-C5-C6-C7 75°; C12-C13-N14-C15 27°; C13-N14-C16-C17 75°; O3 on C4 axial; C6 on C5 equatorial; N14 on C13 equatorial", "delta_e_kcal_per_mol": 0.29}
{"conformer": "4", "shape": "C1-C2-O3-C4 -73°; C2-O3-C4-C5 158°; C4-C5-C6-C7 -44°; C12-C13-N14-C15 7°; C13-N14-C16-C17 172°; O3 on C4 axial; C6 on C5 equatorial; N14 on C13 equatorial", "delta_e_kcal_per_mol": 2.80}
{"conformer": "5", "shape": "C1-C2-O3-C4 -172°; C2-O3-C4-C5 152°; C4-C5-C6-C7 -57°; C12-C13-N14-C15 -58°; C13-N14-C16-C17 69°; O3 on C4 axial; C6 on C5 equatorial; N14 on C13 equatorial", "delta_e_kcal_per_mol": 3.08}

## CCO[C@H]1[C@@H](C(C)(C)C)CCC[C@H]1N(C)[C@@H]1CCCNCSC1

{"conformer": "1", "shape": "C1-C2-O3-C4 177°; C2-O3-C4-C5 139°; C4-C5-C6-C7 78°; C12-C13-N14-C15 -161°; C13-N14-C16-C17 -74°; O3 on C4 axial; C6 on C5 equatorial; N14 on C13 equatorial", "delta_e_kcal_per_mol": 0.00}
{"conformer": "2", "shape": "C1-C2-O3-C4 178°; C2-O3-C4-C5 136°; C4-C5-C6-C7 -47°; C12-C13-N14-C15 23°; C13-N14-C16-C17 -157°; O3 on C4 axial; C6 on C5 equatorial; N14 on C13 equatorial", "delta_e_kcal_per_mol": 0.12}
{"conformer": "3", "shape": "C1-C2-O3-C4 -175°; C2-O3-C4-C5 145°; C4-C5-C6-C7 82°; C12-C13-N14-C15 -167°; C13-N14-C16-C17 -67°; O3 on C4 axial; C6 on C5 equatorial; N14 on C13 equatorial", "delta_e_kcal_per_mol": 1.54}
{"conformer": "4", "shape": "C1-C2-O3-C4 -58°; C2-O3-C4-C5 172°; C4-C5-C6-C7 79°; C12-C13-N14-C15 -155°; C13-N14-C16-C17 -71°; O3 on C4 axial; C6 on C5 equatorial; N14 on C13 equatorial", "delta_e_kcal_per_mol": 2.48}
{"conformer": "5", "shape": "C1-C2-O3-C4 172°; C2-O3-C4-C5 120°; C4-C5-C6-C7 -46°; C12-C13-N14-C15 58°; C13-N14-C16-C17 -152°; O3 on C4 axial; C6 on C5 equatorial; N14 on C13 equatorial", "delta_e_kcal_per_mol": 3.39}

## O=[N+]([O-])[C@]12CCCC[C@@H](Br)S[C@H]1C[C@](O)(OC(F)(F)F)C2

{"conformer": "1", "shape": "O1-N2-C4-C5 -57°; C13-C14-O15-H34 176°; C13-C14-O16-C17 -170°; C14-O16-C17-F18 -152°", "delta_e_kcal_per_mol": 0.00}
{"conformer": "2", "shape": "O1-N2-C4-C5 -71°; C13-C14-O15-H34 176°; C13-C14-O16-C17 50°; C14-O16-C17-F18 161°", "delta_e_kcal_per_mol": 0.54}
{"conformer": "3", "shape": "O1-N2-C4-C5 82°; C13-C14-O15-H34 -57°; C13-C14-O16-C17 167°; C14-O16-C17-F18 -79°", "delta_e_kcal_per_mol": 1.17}
{"conformer": "4", "shape": "O1-N2-C4-C5 -95°; C13-C14-O15-H34 -57°; C13-C14-O16-C17 49°; C14-O16-C17-F18 157°", "delta_e_kcal_per_mol": 1.48}
{"conformer": "5", "shape": "O1-N2-C4-C5 106°; C13-C14-O15-H34 -56°; C13-C14-O16-C17 167°; C14-O16-C17-F18 162°", "delta_e_kcal_per_mol": 1.55}